**Calculated reaction energies (isolated molecules, 298.15 K, machine-learned potential, ±0.6 kcal/mol)**

| reaction | ΔH (kcal/mol) |
| --- | --- |
| C#CN1CCOC(S)C1 + ClCl ⇌ C#CN1CC(S)OC(Cl)C1 + Cl | -31.3 |
| C#CN1CCOC(S)C1 + [H][H] ⇌ C=CN1CCOC(S)C1 | -48.0 |
| C#CN1CCOC(S)C1 + ClCl ⇌ C#CN1CCOC(S)C1Cl + Cl | -31.9 |
| OC1CCCCC1O + ClCl ⇌ OC1CCC(Cl)CC1O + Cl | -31.7 |
| OC1CCCCC1O ⇌ O=C1CCCCC1O + [H][H] | 14.7 |
| OC1CCCCC1O ⇌ OC1C=CCCC1 + O | 13.1 |
| OC1CCCCC1O ⇌ OC1=CCCCC1 + O | 8.3 |
| CC1CCN(O)C(=O)C1 + ClCl ⇌ CC1CCN(O)C(=O)C1Cl + Cl | -26.6 |
| CC1CCN(O)C(=O)C1 + ClCl ⇌ O=C1CC(CCl)CCN1O + Cl | -28.0 |
| CC(N)O[N+](=O)[O-] + C ⇌ CC + NCO[N+](=O)[O-] | 7.4 |
| CC(N)O[N+](=O)[O-] + O ⇌ CC(N)O + O[N+](=O)[O-] | 7.5 |
| CC(N)O[N+](=O)[O-] + ClCl ⇌ CC(N)(Cl)O[N+](=O)[O-] + Cl | -26.3 |
| CC(N)O[N+](=O)[O-] + ClCl ⇌ NC(CCl)O[N+](=O)[O-] + Cl | -24.6 |
| NCC(O)CO[N+](=O)[O-] + C ⇌ CCO[N+](=O)[O-] + NCCO | 5.0 |
| NCC(O)CO[N+](=O)[O-] + ClCl ⇌ NCC(O)C(Cl)O[N+](=O)[O-] + Cl | -29.4 |
| NCC(O)CO[N+](=O)[O-] + ClCl ⇌ NC(Cl)C(O)CO[N+](=O)[O-] + Cl | -34.5 |
| NCC(O)CO[N+](=O)[O-] + O ⇌ NCC(O)CO + O[N+](=O)[O-] | 3.0 |
| NC1NC(S)CCS1 + ClCl ⇌ NC1NC(S)C(Cl)CS1 + Cl | -29.3 |
| NC1NC(S)CCS1 + ClCl ⇌ NC1NC(S)(Cl)CCS1 + Cl | -33.5 |
| NC1NC(S)CCS1 + OO ⇌ NC1NC(S)CCS1=O + O | -52.5 |
| CC(=O)C=CS(C)=O + O ⇌ CS(=O)C=CC(C)(O)O | -4.2 |
| CC(=O)C=CS(C)=O + [H][H] ⇌ CC(O)C=CS(C)=O | -13.5 |
| CC(=O)C=CS(C)=O + ClCl ⇌ CS(=O)C=CC(=O)CCl + Cl | -24.2 |
| CC(=O)C=CS(C)=O + CN ⇌ CN=C(C)C=CS(C)=O + O | -0.8 |